# Dissociation curves (computed, gas phase, molecules kept rigid in the shapes that they have in contact, zero with the same shapes far apart, machine-learned potential, ±0.1 kcal/mol)

## N#C[C@@H]1C=CC1 and CC(N)=O, C···C

distance (Å): interaction energy (kcal/mol)
2.80: -4.0
3.00: -6.6
3.20: -7.2
3.40: -6.9
3.60: -6.2
3.90: -5.0
4.20: -3.9
4.70: -2.7
5.20: -1.9
6.20: -1.0
7.20: -0.6
9.20: -0.3

## [SiH4] and ClCl, Si···Cl

3.27: -0.5
3.47: -1.2
3.67: -1.4
3.87: -1.3
4.07: -1.1
4.37: -0.8
4.67: -0.6
5.17: -0.3
5.67: -0.2
6.67: -0.1
7.67: 0.0
9.67: 0.0

## O and O=c1cccc[nH]1, H···O

1.43: -4.7
1.63: -10.9
1.83: -12.3
2.03: -11.5
2.23: -10.0
2.53: -7.6
2.83: -5.5
3.33: -3.2
3.83: -2.0
4.83: -0.8
5.83: -0.4
7.83: -0.2

## CCC(=S)OC and CC(C)=O, S···C

3.17: -3.5
3.37: -5.2
3.57: -5.6
3.77: -5.3
3.97: -4.8
4.27: -3.9
4.57: -3.0
5.07: -2.0
5.57: -1.3
6.57: -0.6
7.57: -0.4
9.57: -0.1

## NCCO and CO, N···H

1.48: -4.6
1.68: -10.3
1.88: -11.6
2.08: -10.8
2.28: -9.3
2.58: -6.8
2.88: -4.6
3.38: -2.2
3.88: -1.1
4.88: -0.3
5.88: -0.1
7.88: 0.0

## S=CCl and C, Cl···C

3.56: -0.4
3.76: -1.0
3.96: -1.1
4.16: -1.0
4.36: -0.9
4.66: -0.7
4.96: -0.5
5.46: -0.3
5.96: -0.1
6.96: -0.1
7.96: 0.0
9.96: 0.0